Computed electron affinities of radicals (isolated molecules, 298.15 K, from a machine-learned potential, ±2 kJ/mol):

radical: anion; electron affinity (kJ/mol)
COC(=O)[C](N)CCF: COC(=O)[C-](N)CCF; 110
COC(=O)C([NH])CCF: COC(=O)C([NH-])CCF; 143
CS[CH]C(=O)SCCC(=O)O: CS[CH-]C(=O)SCCC(=O)O; 215
CSCC(=O)SC[CH]C(=O)O: CSCC(=O)SC[CH-]C(=O)O; 216
N#C[CH]NC(=S)NCCO: N#C[CH-]NC(=S)NCCO; 225
[CH2]C(=O)Oc1ccc2ccc(C(=O)OC)nc2c1: [CH2-]C(=O)Oc1ccc2ccc(C(=O)OC)nc2c1; 239
C=COC(C=C[S])C1CC1: C=COC(C=C[S-])C1CC1; 243
N#CCNC(=S)[N]CCO: N#CCNC(=S)[N-]CCO; 338
N#CC[N]C(=S)NCCO: N#CC[N-]C(=S)NCCO; 348
CSCC(=O)SCCC([O])=O: CSCC(=O)SCCC(=O)[O-]; 360